Bond strengths of CSCN(C)C(=O)CCN, computed (gas phase, 298.15 K, from a machine-learned potential, ±0.5 kcal/mol)

bond: radicals formed; bond dissociation enthalpy (kcal/mol)
- N-H: CSCN(C)C(=O)CC[NH] + hydrogen atom ([H]); 101.5
- C-H: CSCN(C)C(=O)[CH]CN + hydrogen atom ([H]); 96.9
- C-H: CSCN(C)C(=O)C[CH]N + hydrogen atom ([H]); 95.0
- C-H: [CH2]SCN(C)C(=O)CCN + hydrogen atom ([H]); 94.6
- C-H: [CH2]N(CSC)C(=O)CCN + hydrogen atom ([H]); 93.2
- C-N: C[N]CSC + NCC[C]=O; 92.6
- C-H: CS[CH]N(C)C(=O)CCN + hydrogen atom ([H]); 92.2
- C-N: CSC[N]C(=O)CCN + methyl radical ([CH3]); 89.1
- C-N: [CH2]CC(=O)N(C)CSC + amino radical ([NH2]); 88.4
- C-C: CSCN(C)[C]=O + [CH2]CN; 87.9
- C-N: [CH2]SC + C[N]C(=O)CCN; 84.4
- C-C: [CH2]C(=O)N(C)CSC + [CH2]N; 81.3
- C-S: methyl radical ([CH3]) + CN(C[S])C(=O)CCN; 75.1
- C-S: C[S] + [CH2]N(C)C(=O)CCN; 66.7